## Tautomeric equilibria (calculated, gas phase, 298.15 K, ±0.4 kcal/mol)

tautomer A: tautomer B | ΔH (A to B) (kcal/mol) | ΔG (A to B) (kcal/mol)
OC(O)=CNC1CCC1: O=C(O)CNC1CCC1 | -21.6 | -21.5
OC(O)=CNC1CO1: O=C(O)CNC1CO1 | -19.7 | -20.8
OC(O)=CNC=C(O)O: O=C(O)CNCC(=O)O | -45.5 | -45.4
O=C(O)CNC=C(O)O: O=C(O)CNCC(=O)O | -20.6 | -20.3
OCCNC=C(O)O: O=C(O)CNCCO | -22.9 | -21.7